## Vibrations (computed, gas phase, harmonic)

### C=C(C)C=C=CC(F)F, C7H8F2

Vibrational wavenumbers, cm⁻¹: 41, 61, 75, 145, 175, 205, 346, 372, 402, 443, 476, 537, 571, 649, 706, 803, 834, 900, 916, 983, 1040, 1069, 1076, 1087, 1117, 1155, 1269, 1324, 1366, 1377, 1418, 1447, 1478, 1486, 1502, 1682, 2015, 3039, 3102, 3116, 3138, 3150, 3155, 3170, 3242
Zero-point energy: 3.574 eV
Entropy at 298.15 K (vibrations below 60 cm^-1 counted as 60): 410.7 J/(mol K)
Rotational constants (GHz): 4.035, 0.658, 0.593

### C=C(C)C=C=CCC(=O)O, C8H10O2

Vibrational wavenumbers, cm⁻¹: 23, 34, 55, 109, 154, 176, 199, 277, 353, 382, 434, 486, 516, 558, 592, 634, 663, 699, 786, 832, 893, 900, 909, 944, 985, 1039, 1057, 1068, 1144, 1158, 1218, 1280, 1306, 1335, 1392, 1417, 1439, 1459, 1472, 1485, 1501, 1680, 1821, 2013, 3038, 3042, 3100, 3115, 3135, 3147, 3149, 3162, 3239, 3770
Zero-point energy: 4.387 eV
Entropy at 298.15 K (vibrations below 60 cm^-1 counted as 60): 436.9 J/(mol K)
Rotational constants (GHz): 3.117, 0.517, 0.489